Bonds broken and formed, computed (gas phase, 298.15 K, bond dissociation enthalpies in kcal/mol, from a machine-learned potential, ±0.5 kcal/mol)

C#CCOCc1ccccc1 + chlorine (ClCl) → C#CC(Cl)OCc1ccccc1 + hydrogen chloride (Cl); broken C-H in C#CCOCc1ccccc1 85.0, Cl-Cl in chlorine (ClCl) 57.8; formed C-Cl in C#CC(Cl)OCc1ccccc1 68.9, H-Cl in hydrogen chloride (Cl) 103.0; ΔH 142.8 - 171.9 = -29.1 kcal/mol

COC(=N)CC(C)(C)C + hydrogen ([H][H]) → methane (C) + COC(=N)CC(C)C; broken C-C in COC(=N)CC(C)(C)C 87.0, H-H in hydrogen ([H][H]) 104.1; formed C-H in methane (C) 104.7, C-H in COC(=N)CC(C)C 97.2; ΔH 191.1 - 201.9 = -10.8 kcal/mol

CC(=O)NCC(=O)CC=O + hydrogen sulfide (S) → CC(=O)NCC(=O)CS + formaldehyde (C=O); broken C-C in CC(=O)NCC(=O)CC=O 75.5, S-H in hydrogen sulfide (S) 90.9; formed C-S in CC(=O)NCC(=O)CS 67.6, C-H in formaldehyde (C=O) 88.1; ΔH 166.4 - 155.7 = 10.7 kcal/mol